**Geometry, computed (gas phase, Å, at the energy minimum)**

**CC(=O)N1CN[C@@H]2CCCC[C@@]2([N+](=O)[O-])[C@@H]1CO, C11H19N3O4**

37
CC(=O)N1CN[C@@H]2CCCC[C@@]2([N+](=O)[O-])[C@@H]1CO C11H19N3O4
C 0.5923 1.7288 -1.9901
H -2.0038 0.1392 -3.6431
H -0.4349 2.0883 -3.8541
C 1.3002 0.4340 3.5968
C 0.3722 -0.3973 2.7404
H 1.3426 -0.2271 -1.6341
H 2.6994 0.1300 1.6951
H 1.5482 2.1536 -2.2949
O -0.6941 -0.7851 3.1999
H 1.4584 1.7203 0.5009
N 0.7881 -0.7035 1.4754
H 2.4966 -0.9903 0.3512
H 1.5164 1.3943 3.1307
O -2.5156 0.7539 0.1717
H -0.6329 -1.3624 -2.2432
H 0.4133 0.5552 -3.7771
O -0.7402 1.7603 0.8728
C -0.4441 -0.0978 -0.5573
H -1.6842 -2.5644 -0.0022
H 0.7930 0.6006 4.5402
H 0.5516 -1.9169 -0.1551
N 1.8205 0.9246 -0.0096
H -0.8266 -2.6629 2.6255
O -0.8932 -3.0987 1.7673
C 0.8676 0.5696 -1.0470
C 2.0265 -0.1738 0.9038
C -1.2822 -2.0765 0.8845
C -0.0836 -1.2411 0.4279
H 0.0446 2.5125 -1.4602
C -1.4906 0.5488 -2.7731
N -1.3055 0.8925 0.2169
H 2.2420 -0.0796 3.7831
C -1.2328 -0.5775 -1.7735
H -2.1716 1.2740 -2.3225
H -2.0601 -1.4507 1.3147
C -0.2043 1.2485 -3.1989
H -2.1731 -1.0234 -1.4628

Rotational constants (GHz): 0.700, 0.385, 0.331

**CC(=O)N1CN[C@@H]2CCCC[C@@]2([N+](=O)[O-])[C@H]1CO, C11H19N3O4**

37
CC(=O)N1CN[C@@H]2CCCC[C@@]2([N+](=O)[O-])[C@H]1CO C11H19N3O4
H 1.8119 -3.1442 -2.5365
N 1.4977 0.8764 -0.8609
C 1.4945 -2.2241 -0.6152
H -0.9047 1.7660 4.0924
H -2.9155 1.7898 -1.3000
N -0.3460 1.0509 1.3923
C -0.0801 -0.1974 2.1149
H -2.7560 0.8824 0.7727
H -0.3694 0.5688 -2.7178
H 0.1311 -3.0932 -2.0371
C -2.2318 0.4512 -0.0837
H -2.3284 -0.6325 -0.0250
H 1.7943 -0.5917 1.4764
C 1.0632 -2.5203 -2.0481
H 2.4921 -1.7854 -0.6099
C -0.7687 0.9082 0.0038
C 0.5188 -1.2773 0.0709
O 2.5081 0.5700 -0.2418
H 0.2699 0.0412 3.1124
H 1.5389 -3.1387 -0.0240
H -0.4104 3.4255 3.7317
C 0.8446 -1.2346 -2.8383
O 1.4115 1.8518 -1.5852
H -1.1426 -0.8718 -2.0937
H 1.7911 -0.6954 -2.9377
H 0.5091 -1.4623 -3.8499
H -0.7246 1.9004 -0.4418
C -0.2666 2.3853 3.4622
H -1.0117 -0.7660 2.2059
O -2.8440 0.8322 -1.2985
C 0.2363 0.0061 -0.7339
C -0.6444 2.2409 2.0079
N 0.8852 -1.0366 1.4581
H -0.4539 -1.7848 0.0952
C -0.1896 -0.3449 -2.1567
O -1.1782 3.1535 1.3976
H 0.7685 2.1006 3.6410

Rotational constants (GHz): 0.655, 0.363, 0.325

**CC(=O)N1CN[C@@H]2CCCC[C@]2([N+](=O)[O-])[C@@H]1CO, C11H19N3O4**

37
CC(=O)N1CN[C@@H]2CCCC[C@]2([N+](=O)[O-])[C@@H]1CO C11H19N3O4
H 3.7923 -0.9237 -1.1877
H -0.2555 -2.2185 -0.5223
C 2.7576 0.0920 0.4030
O -2.8704 -0.0780 -1.1877
N 0.6466 -1.5033 1.9003
H -3.1040 -0.4209 1.5192
O 0.8057 -2.6923 1.6960
C -2.1801 -0.9925 1.3845
C -2.2048 0.9295 -0.9769
N 0.9676 1.6846 -0.0798
H 2.1668 -2.5360 -0.3248
H 1.7693 -2.1898 -1.9947
H -1.9241 -1.4305 2.3494
C -2.3273 2.1055 -1.9209
H -2.5939 3.0209 -1.3961
C -0.3744 2.1396 0.1819
C 1.8095 -1.7547 -0.9957
N -1.3657 1.0657 0.0871
O 0.7108 -0.9738 3.0052
H 1.3708 0.9523 1.8018
H -0.6246 2.9424 -0.4997
C 2.7813 -0.5827 -0.9647
H -0.9278 0.5523 2.0074
H -0.4067 2.5267 1.2019
C 0.3255 -0.5842 0.7307
H 1.0665 1.4359 -1.0557
H -1.3959 2.2805 -2.4592
C -1.0695 0.0132 1.0650
C 0.3932 -1.3511 -0.5849
H 2.5277 0.1383 -1.7485
H 3.4328 0.9469 0.4350
C 1.3640 0.5740 0.7781
H 3.0968 -0.6199 1.1599
H -0.0332 -0.6956 -1.3495
H -3.1041 1.8585 -2.6353
O -2.3530 -2.0619 0.4974
H -2.6695 -1.6495 -0.3194

Rotational constants (GHz): 0.600, 0.418, 0.337

**CC(=O)N1CN[C@@H]2CCCC[C@]2([N+](=O)[O-])[C@H]1CO, C11H19N3O4**

37
CC(=O)N1CN[C@@H]2CCCC[C@]2([N+](=O)[O-])[C@H]1CO C11H19N3O4
O -2.4652 0.8557 1.9438
H -0.8883 1.2757 -1.5587
C -2.1322 -1.2330 -0.6642
H 2.7205 -2.7244 -0.6801
C 0.7972 -0.7798 -1.5720
H -1.0298 -1.4246 1.1616
H -3.0297 -1.0102 -0.0812
O -2.6525 1.7580 -0.0119
C 0.2551 0.7688 1.6712
H -0.7030 3.3056 -0.2963
H 0.0483 -0.8518 -2.3655
H 1.8324 0.7099 -0.6843
H -0.3719 2.7496 2.2283
H 1.1821 0.2330 1.4552
C 1.1498 2.9138 0.7150
O -2.1303 -2.5700 -1.1127
C -0.6618 0.5737 0.4675
C 0.6416 -2.7712 -0.0680
H -2.1605 -0.6104 -1.5580
O -0.0055 -3.4141 0.7486
H -1.8805 -3.1347 -0.3727
C 0.5522 2.2386 1.9437
H 2.1316 2.4806 0.5003
N 0.3120 -1.4836 -0.3883
H 1.6378 -3.5570 -1.7994
H 1.3216 3.9725 0.9090
H 2.0572 -4.3168 -0.2583
C -0.1236 1.3056 -0.7831
H 1.7087 -1.2510 -1.9203
H 0.6733 3.1853 -1.3840
C -0.8979 -0.9305 0.2000
H -0.1967 0.2893 2.5368
N -2.0373 1.1249 0.8326
C 0.2222 2.7613 -0.4869
C 1.8479 -3.3717 -0.7464
N 1.0477 0.6147 -1.3165
H 1.2277 2.3184 2.7954

Rotational constants (GHz): 0.660, 0.368, 0.309

**C1CC[C@@H]2CCNC[C@@H]2CNC1, C10H20N2**

32
C1CC[C@@H]2CCNC[C@@H]2CNC1 C10H20N2
H -3.1533 1.7760 -0.6122
H 0.6462 1.1621 0.7943
H 0.0512 -1.5591 -1.6217
C 0.1590 -0.5987 -1.0987
H -1.0582 2.3095 -1.6531
C -2.2003 1.7966 -0.0622
H 2.8929 -0.2915 0.7422
N -1.0576 1.5892 -0.9472
H 1.6388 0.9720 -1.0777
H 3.5415 -1.8679 0.3271
H -0.8832 0.4003 -2.6605
H 2.6093 -1.6763 -1.7979
C 0.1957 -0.9280 0.4078
H 1.2578 -2.7897 0.1153
H -0.9613 1.6340 2.5003
C -2.2858 0.7642 1.0508
H 0.9593 0.0959 2.1456
C 2.6950 -1.2000 0.1677
C 0.2560 0.3037 1.3344
H -1.9488 -0.2652 -1.4444
H -0.7060 -1.4989 0.6540
N 2.6601 -0.8289 -1.2441
H -1.3133 -0.0615 2.7509
C -1.0807 0.6795 1.9807
C 1.4954 -0.0025 -1.5488
H 1.4724 -2.0852 1.7157
H -2.1000 2.7923 0.3753
H -2.4818 -0.2185 0.6172
H 1.4730 0.1693 -2.6271
C -1.0036 0.2713 -1.5812
H -3.1705 1.0016 1.6460
C 1.4007 -1.8459 0.6516

Rotational constants (GHz): 1.635, 0.723, 0.577